Conformers of NCC#CC[N+](=O)[O-], calculated (isolated molecules, atoms numbered as in the SMILES, hydrogens last, ±0.1 kcal/mol):

conformer: shape | ΔE (kcal/mol)
- 1: H9-N1-C2-C3 60°; C4-C5-N6-O7 -91° | 0.00
- 2: H9-N1-C2-C3 59°; C4-C5-N6-O7 -92° | 0.05
- 3: H9-N1-C2-C3 58°; C4-C5-N6-O7 -89° | 0.34
- 4: H9-N1-C2-C3 -61°; C4-C5-N6-O7 -96° | 1.20
- 5: H9-N1-C2-C3 62°; C4-C5-N6-O7 -91° | 1.25